## Computed tautomers (gas phase, 298.15 K, from a machine-learned potential, ±0.5 kcal/mol)

| tautomer A | tautomer B | ΔH (A to B) (kcal/mol) | ΔG (A to B) (kcal/mol) | B at equilibrium (%) |
| --- | --- | --- | --- | --- |
| CCC1=C(O)CCC(O)C1 | CCC1CC(O)CCC1=O | -9.1 | -8.8 | >99 |
| CCC1CC(O)CC=C1O | CCC1CC(O)CCC1=O | -10.6 | -10.7 | >99 |